One bond to hydrogen stretched or pressed: calculated positions (Å) and forces (eV/Å, ±0.009); atoms in the order of the SMILES, hydrogens last

| molecule | bond | relaxed length (Å) | length (Å) | force on H, away from its neighbour (eV/Å) | energy above the relaxed shape (eV) |
| --- | --- | --- | --- | --- | --- |
| C=C(C)C[C@H](C(=O)O)c1ccc(C#N)cc1 | C4–H23 | 1.089 | 1.002 | 3.738 | 0.150 |
| COC(=O)C(=O)CC(=O)Cc1ccccc1 | C7–H21 | 1.090 | 1.199 | -2.678 | 0.162 |
| CC(C)[C@H]1CCC=C[C@H]1CCO | O12–H32 | 0.959 | 0.844 | 8.999 | 0.450 |

C=C(C)C[C@H](C(=O)O)c1ccc(C#N)cc1

29
positions, forces
C -2.816 0.025 2.453 0.044 -0.023 -0.009
C -1.958 0.837 1.831 -0.011 0.090 -0.019
C -2.266 2.283 1.572 -0.007 -0.035 -0.001
C -0.627 0.335 1.341 -0.822 3.061 -1.592
C -0.618 0.105 -0.181 -0.031 0.077 -0.050
C -1.550 -1.038 -0.523 0.014 -0.001 -0.012
O -1.595 -2.090 0.060 0.000 0.015 0.008
O -2.321 -0.759 -1.590 0.022 0.021 0.021
C 0.773 -0.207 -0.687 -0.001 -0.025 -0.008
C 1.410 0.671 -1.561 0.031 -0.009 0.006
C 2.699 0.418 -2.009 -0.025 0.013 0.000
C 3.362 -0.731 -1.582 0.001 -0.016 0.009
C 4.694 -1.002 -2.041 -0.040 0.010 0.013
N 5.769 -1.220 -2.413 0.037 -0.007 -0.011
C 2.731 -1.622 -0.710 0.017 0.003 -0.007
C 1.444 -1.358 -0.268 -0.004 0.019 -0.008
H -2.574 -1.014 2.628 -0.010 0.009 -0.002
H -3.778 0.383 2.793 -0.014 0.004 0.006
H -3.254 2.547 1.939 -0.010 0.010 0.002
H -2.228 2.514 0.506 0.000 0.001 -0.001
H -1.531 2.924 2.063 0.003 0.003 0.002
H 0.157 1.060 1.571 -0.027 0.047 -0.028
H -0.392 -0.528 1.792 0.861 -3.224 1.685
H -0.977 0.995 -0.696 0.005 -0.019 -0.003
H -2.858 -1.545 -1.752 -0.018 -0.024 -0.005
H 0.893 1.561 -1.894 -0.005 0.013 -0.008
H 3.191 1.100 -2.687 0.000 0.000 0.004
H 3.250 -2.512 -0.388 -0.001 -0.002 -0.002
H 0.950 -2.055 0.394 -0.008 -0.010 0.010

COC(=O)C(=O)CC(=O)Cc1ccccc1

28
positions, forces
C -0.324 -0.787 3.387 -0.026 -0.015 -0.001
O 0.156 0.297 2.582 0.002 0.014 -0.011
C -0.660 0.640 1.595 -0.016 -0.026 0.010
O -1.735 0.143 1.372 0.016 -0.016 0.032
C -0.083 1.780 0.742 -0.067 -0.049 -0.008
O 0.957 2.315 1.039 -0.041 -0.006 -0.030
C -0.904 2.189 -0.455 -1.790 -1.543 -0.346
C -0.104 2.248 -1.751 -0.064 -0.069 0.013
O -0.398 3.040 -2.612 0.001 0.029 -0.009
C 1.034 1.257 -1.929 -0.022 -0.013 0.016
C 0.697 -0.122 -1.423 -0.017 -0.007 -0.002
C 1.433 -0.716 -0.400 0.005 0.016 -0.018
C 1.094 -1.980 0.076 -0.020 -0.010 0.009
C 0.006 -2.657 -0.459 0.006 -0.002 0.006
C -0.736 -2.071 -1.482 -0.020 -0.004 -0.023
C -0.390 -0.816 -1.962 0.017 0.011 0.008
H -0.497 -1.661 2.764 0.011 0.009 0.011
H 0.456 -0.974 4.115 -0.001 0.000 -0.002
H -1.253 -0.507 3.877 0.010 -0.002 -0.005
H -1.312 3.182 -0.278 -0.077 -0.020 -0.006
H -1.817 1.426 -0.604 2.041 1.699 0.348
H 1.892 1.652 -1.383 0.015 0.003 0.005
H 1.283 1.249 -2.989 0.004 0.003 -0.017
H 2.267 -0.181 0.035 0.008 0.004 0.008
H 1.676 -2.427 0.870 0.005 -0.004 0.000
H -0.266 -3.633 -0.085 0.000 -0.008 0.002
H -1.585 -2.592 -1.903 0.018 0.006 0.013
H -0.969 -0.365 -2.758 -0.001 0.000 -0.002

CC(C)[C@H]1CCC=C[C@H]1CCO

32
positions, forces
C 0.806 0.035 -2.429 0.013 0.020 -0.018
C 0.790 1.004 -1.249 0.014 0.000 -0.010
C 1.998 1.932 -1.364 -0.008 0.012 -0.030
C 0.778 0.258 0.094 -0.018 -0.004 0.002
C 0.689 1.190 1.303 -0.005 0.004 -0.004
C 0.971 0.434 2.597 0.007 0.007 0.005
C 0.282 -0.896 2.634 0.002 0.032 0.007
C -0.294 -1.452 1.567 -0.008 -0.007 -0.025
C -0.317 -0.821 0.200 0.017 -0.016 0.000
C -1.724 -0.303 -0.134 0.016 0.003 -0.045
C -2.789 -1.387 -0.122 -0.017 -0.124 0.123
O -2.509 -2.442 -1.034 0.442 -3.133 8.318
H 0.872 0.581 -3.371 -0.006 -0.012 0.019
H 1.676 -0.622 -2.365 0.002 0.000 0.004
H -0.080 -0.595 -2.469 -0.011 -0.007 -0.001
H -0.113 1.620 -1.314 -0.001 0.002 -0.003
H 2.030 2.394 -2.352 -0.003 -0.010 0.020
H 1.982 2.733 -0.629 0.004 0.007 0.011
H 2.924 1.369 -1.232 0.004 -0.005 0.003
H 1.737 -0.273 0.164 0.007 -0.007 -0.001
H 1.392 2.017 1.211 0.000 0.002 0.002
H -0.310 1.631 1.345 -0.003 0.002 0.003
H 0.669 1.032 3.460 0.003 -0.014 -0.010
H 2.050 0.278 2.704 -0.004 0.001 0.002
H 0.273 -1.428 3.578 0.005 -0.014 0.018
H -0.770 -2.420 1.671 -0.002 -0.012 -0.001
H -0.093 -1.612 -0.519 0.000 0.012 0.011
H -2.018 0.468 0.583 -0.008 -0.001 -0.002
H -1.725 0.166 -1.122 0.004 0.005 0.016
H -3.767 -0.948 -0.336 0.016 -0.009 -0.024
H -2.852 -1.858 0.856 -0.005 0.041 0.000
H -2.553 -2.129 -1.817 -0.459 3.225 -8.390